One bond to hydrogen stretched or pressed: computed positions (pm) and forces (nN, ±0.014); atoms in the order of the SMILES, hydrogens last

| molecule | bond | relaxed length (pm) | length (pm) | force on H, away from its neighbour (nN) | energy above the relaxed shape (zJ) |
| --- | --- | --- | --- | --- | --- |
| C=C[C@H](C[C@@H](C=C)[S@](C)=O)NC(C)=O | C9–H26 | 108.8 | 130.5 | -6.483 | 86 |
| CO/C=C\C=C\C(F)F | C1–H11 | 109.1 | 131.0 | -6.192 | 83 |
| CC(C)[C@H]1C[C@@H]1/C=C/CCl | C7–H22 | 108.7 | 130.5 | -6.437 | 86 |
| C=C/C=C(/C(=O)Cc1ccccc1)[S@](C)=O | C10–H24 | 108.1 | 95.1 | 10.699 | 61 |
| C[C@H](O)[C@H](O)Br | O5–H13 | 96.6 | 85.1 | 13.837 | 70 |
| COC(CCC(=O)O)OC | C10–H21 | 108.6 | 95.6 | 10.436 | 60 |

C=C[C@H](C[C@@H](C=C)[S@](C)=O)NC(C)=O:

atom x y z Fx Fy Fz
C1 -74.2 -163.5 -251.1 0.002 0.003 -0.014
C2 26.5 -95.8 -196.5 0.002 -0.012 -0.025
C3 50.7 -86.6 -49.0 0.039 0.068 -0.012
C4 44.4 58.6 -0.2 0.025 -0.025 -0.013
C5 -95.0 118.6 -10.4 -0.043 0.049 0.020
C6 -198.3 59.7 80.7 -0.056 -0.074 0.013
C7 -172.4 -11.4 190.6 -0.011 0.005 -0.011
S8 -74.2 297.9 24.6 -0.104 -0.134 0.253
C9 -242.3 348.9 -13.2 -3.475 -2.023 3.915
O10 10.0 351.6 -85.3 -0.111 0.023 -0.056
N11 181.4 -143.1 -18.0 -0.004 -0.018 0.045
C12 212.9 -182.5 107.9 0.043 0.003 -0.026
C13 349.4 -244.5 125.4 -0.071 0.023 0.021
O14 134.8 -169.8 201.0 -0.007 -0.003 0.004
H15 -144.5 -218.0 -189.6 -0.013 -0.010 0.009
H16 -89.1 -165.7 -358.1 0.000 0.003 0.006
H17 95.2 -40.5 -260.1 0.002 0.006 0.006
H18 -23.7 -145.8 4.0 -0.025 -0.023 0.018
H19 79.2 61.8 103.0 -0.003 -0.006 0.013
H20 112.8 119.0 -60.2 -0.002 -0.004 0.006
H21 -129.4 116.5 -114.2 -0.004 -0.003 -0.010
H22 -301.6 78.6 53.8 0.068 -0.019 -0.003
H23 -72.0 -37.2 221.3 0.010 -0.007 0.017
H24 -253.8 -48.4 251.5 0.021 0.009 -0.017
H25 -241.4 457.5 -10.9 -0.196 -0.024 0.219
H26 -324.7 302.8 76.9 4.075 2.348 -4.462
H27 -268.4 314.0 -113.0 -0.207 -0.135 0.124
H28 247.6 -157.4 -92.1 0.009 -0.001 -0.022
H29 413.9 -230.4 39.1 0.022 0.002 -0.032
H30 336.6 -351.0 143.3 0.002 -0.025 0.010
H31 396.0 -201.1 213.4 0.012 0.007 0.004

CO/C=C\C=C\C(F)F:

atom x y z Fx Fy Fz
C1 -6.8 -227.4 -251.3 4.909 -1.494 -0.890
O2 1.2 -119.8 -159.1 0.124 -0.442 -0.389
C3 62.3 -151.1 -42.5 0.025 -0.039 0.126
C4 64.3 -66.7 61.6 -0.023 0.048 -0.014
C5 -0.2 62.8 60.9 -0.006 -0.034 -0.039
C6 1.9 148.1 164.0 0.050 -0.002 0.042
C7 -66.8 279.0 157.6 -0.047 0.015 0.025
F8 20.6 380.6 182.6 0.015 0.001 -0.007
F9 -162.9 287.7 254.2 0.020 -0.003 -0.013
H10 -51.3 -187.4 -341.8 0.299 -0.056 -0.069
H11 112.5 -274.1 -278.7 -5.673 2.137 1.262
H12 -69.4 -307.5 -212.1 0.334 -0.153 0.015
H13 111.0 -247.8 -38.6 -0.004 0.020 -0.039
H14 117.4 -98.2 150.3 0.005 -0.013 0.005
H15 -53.3 90.3 -29.5 0.010 0.011 0.010
H16 53.7 125.5 256.4 -0.031 0.005 -0.023
H17 -114.1 298.1 61.4 -0.005 -0.002 -0.004

CC(C)[C@H]1C[C@@H]1/C=C/CCl:

atom x y z Fx Fy Fz
C1 -252.6 109.5 -26.0 -0.018 0.009 -0.023
C2 -191.5 -21.5 -74.0 0.026 0.011 -0.007
C3 -282.0 -139.6 -41.0 -0.027 -0.028 0.014
C4 -54.6 -41.4 -14.1 -0.010 -0.012 0.042
C5 48.6 -123.5 -85.7 0.004 -0.087 0.014
C6 65.7 25.7 -76.0 -0.094 0.407 0.067
C7 168.0 86.8 11.4 -0.783 5.341 1.218
C8 273.3 23.8 63.9 -0.078 0.541 0.119
C9 369.7 90.6 154.8 0.049 -0.015 0.074
Cl10 363.1 17.8 319.5 0.007 -0.007 -0.010
H11 -350.8 125.9 -70.5 0.015 -0.007 0.011
H12 -189.0 194.2 -51.6 0.005 0.003 0.004
H13 -264.7 108.1 82.4 -0.006 0.005 0.008
H14 -179.2 -16.6 -182.7 -0.008 0.003 -0.014
H15 -296.1 -147.6 66.9 0.000 0.005 -0.018
H16 -238.7 -233.2 -76.2 0.000 0.002 -0.004
H17 -380.3 -127.9 -86.8 0.028 0.005 0.011
H18 -52.4 -47.7 94.2 0.014 0.005 -0.033
H19 113.5 -186.5 -26.8 -0.003 -0.008 0.003
H20 21.6 -163.8 -182.3 0.031 0.037 0.029
H21 43.7 81.4 -166.3 0.019 0.004 0.007
H22 149.9 212.6 40.9 0.910 -6.211 -1.426
H23 291.9 -80.6 41.7 -0.072 0.026 -0.044
H24 347.3 196.2 166.8 -0.037 -0.014 -0.035
H25 472.5 78.5 122.2 0.028 -0.018 -0.012

C=C/C=C(/C(=O)Cc1ccccc1)[S@](C)=O:

atom x y z Fx Fy Fz
C1 -178.9 -255.7 -205.7 -0.071 0.032 0.027
C2 -220.0 -141.4 -148.7 0.029 -0.047 -0.028
C3 -125.0 -34.4 -125.9 0.002 0.010 0.013
C4 -142.7 85.2 -65.7 0.007 0.017 0.014
C5 -32.0 182.4 -49.2 0.008 -0.059 -0.037
O6 -52.0 286.6 10.8 -0.018 0.054 0.034
C7 106.8 150.3 -101.7 -0.008 -0.031 -0.023
C8 178.4 54.2 -9.6 -0.040 0.046 -0.011
C9 190.8 83.9 126.2 -0.005 -0.055 -0.162
C10 255.6 -4.1 212.0 -0.863 -2.340 -10.046
C11 308.9 -123.0 163.1 -0.030 0.008 -0.177
C12 297.5 -153.0 27.9 0.041 -0.089 0.046
C13 232.4 -64.8 -57.7 -0.010 0.019 -0.075
S14 -300.2 148.7 -5.4 0.037 0.047 0.006
C15 -263.8 126.9 169.6 -0.005 0.035 -0.012
O16 -407.1 51.0 -36.9 -0.036 -0.037 -0.009
H17 -75.6 -269.8 -234.7 0.036 -0.004 -0.011
H18 -247.4 -337.1 -223.9 0.008 0.005 0.005
H19 -322.5 -126.4 -118.8 -0.020 0.000 0.001
H20 -24.6 -55.6 -161.4 0.018 -0.004 -0.011
H21 102.3 109.5 -202.6 0.001 0.007 0.012
H22 159.6 245.5 -105.6 0.009 0.011 0.001
H23 149.6 176.5 164.3 0.016 -0.023 0.009
H24 263.6 17.3 304.3 0.896 2.400 10.388
H25 359.2 -191.5 229.8 -0.008 0.018 0.005
H26 338.9 -245.0 -10.9 -0.004 0.016 -0.015
H27 224.1 -88.5 -163.2 0.003 0.009 0.045
H28 -352.9 159.8 222.6 -0.003 -0.005 0.004
H29 -245.7 21.2 187.5 0.005 -0.036 0.006
H30 -178.3 188.2 196.6 0.005 0.002 -0.002

C[C@H](O)[C@H](O)Br:

atom x y z Fx Fy Fz
C1 -8.5 41.0 148.7 -0.048 -0.028 0.042
C2 50.2 13.2 12.3 0.040 0.016 -0.128
O3 61.3 129.5 -68.2 0.018 -0.032 0.060
C4 -21.5 -94.9 -67.5 -0.178 -0.276 0.237
O5 39.1 -117.5 -187.9 -3.762 -11.998 5.029
Br6 -211.5 -38.1 -95.4 0.039 -0.024 -0.012
H7 55.2 111.4 201.8 0.012 0.001 -0.004
H8 -15.2 -50.9 207.0 -0.006 0.024 -0.004
H9 -108.5 83.4 140.1 0.021 -0.012 -0.001
H10 152.6 -23.2 23.0 0.012 0.001 0.007
H11 -27.5 165.7 -77.7 -0.016 0.020 -0.012
H12 -30.8 -188.9 -14.0 -0.004 0.077 -0.009
H13 62.1 -41.3 -218.0 3.874 12.228 -5.204

COC(CCC(=O)O)OC:

atom x y z Fx Fy Fz
C1 175.2 26.9 -123.7 -0.030 0.011 0.002
O2 62.3 -58.7 -130.4 0.017 0.009 0.014
C3 -55.6 -3.7 -76.3 -0.012 0.062 0.010
C4 -44.8 31.1 70.7 -0.002 -0.034 -0.005
C5 0.6 -88.1 152.7 -0.065 0.026 0.031
C6 11.0 -56.3 299.1 0.036 -0.049 -0.038
O7 -7.3 51.2 349.7 -0.014 0.041 0.025
O8 45.2 -165.4 371.0 -0.009 -0.009 -0.034
O9 -95.1 112.5 -143.0 0.061 -0.126 0.104
C10 -128.1 89.4 -278.8 3.075 -8.782 3.643
H11 253.1 -20.7 -182.5 0.008 -0.007 -0.012
H12 152.9 125.1 -165.4 0.009 -0.008 0.011
H13 210.8 39.2 -21.2 0.009 -0.004 -0.008
H14 -129.8 -82.8 -92.2 -0.003 -0.007 0.003
H15 23.5 114.9 83.6 0.006 0.014 0.009
H16 -142.3 65.7 104.6 0.004 -0.013 -0.007
H17 97.8 -124.6 119.4 0.040 -0.014 -0.009
H18 -67.6 -172.7 141.7 0.000 0.011 -0.004
H19 50.2 -136.5 462.9 0.005 0.012 0.036
H20 -41.9 53.5 -335.1 0.003 -0.131 0.064
H21 -157.7 172.9 -314.6 -3.212 9.140 -3.880
H22 -208.7 16.0 -287.0 0.075 -0.143 0.041